**Conformers (computed, isolated molecules, atoms numbered as in the SMILES, hydrogens last, machine-learned potential, ±0.1 kcal/mol)**

**CCc1cc(Cc2ccccc2)[nH]n1**

{"conformer": "1", "shape": "C1-C2-C3-C4 -66°; C4-C5-C6-C7 147°; C5-C6-C7-C8 -60°", "energy_above_the_lowest_kcal_per_mol": 0.00}
{"conformer": "2", "shape": "C1-C2-C3-C4 -62°; C4-C5-C6-C7 -173°; C5-C6-C7-C8 -90°", "energy_above_the_lowest_kcal_per_mol": 0.05}
{"conformer": "3", "shape": "C1-C2-C3-C4 86°; C4-C5-C6-C7 -157°; C5-C6-C7-C8 76°", "energy_above_the_lowest_kcal_per_mol": 0.05}
{"conformer": "4", "shape": "C1-C2-C3-C4 95°; C4-C5-C6-C7 -148°; C5-C6-C7-C8 72°", "energy_above_the_lowest_kcal_per_mol": 0.14}
{"conformer": "5", "shape": "C1-C2-C3-C4 62°; C4-C5-C6-C7 -15°; C5-C6-C7-C8 103°", "energy_above_the_lowest_kcal_per_mol": 0.74}

**CCc1cc(P(C)C)[nH]n1**

{"conformer": "1", "shape": "C1-C2-C3-C4 65°; C4-C5-P6-C7 54°", "energy_above_the_lowest_kcal_per_mol": 0.00}
{"conformer": "2", "shape": "C1-C2-C3-C4 65°; C4-C5-P6-C7 -55°", "energy_above_the_lowest_kcal_per_mol": 0.00}
{"conformer": "3", "shape": "C1-C2-C3-C4 94°; C4-C5-P6-C7 52°", "energy_above_the_lowest_kcal_per_mol": 0.07}
{"conformer": "4", "shape": "C1-C2-C3-C4 -88°; C4-C5-P6-C7 130°", "energy_above_the_lowest_kcal_per_mol": 1.09}

**CN(C)c1cc(C(N)=O)[nH]n1**

{"conformer": "1", "shape": "C1-N2-C4-C5 -29°; C5-C6-C7-N8 -2°; C6-C7-N8-H19 -174°", "energy_above_the_lowest_kcal_per_mol": 0.00}
{"conformer": "2", "shape": "C1-N2-C4-C5 164°; C5-C6-C7-N8 159°; C6-C7-N8-H19 -173°", "energy_above_the_lowest_kcal_per_mol": 3.51}

**CN(C)c1cc(C(N)=O)n[nH]1**

{"conformer": "1", "shape": "C1-N2-C4-C5 -151°; C5-C6-C7-N8 -179°; C6-C7-N8-H19 180°", "energy_above_the_lowest_kcal_per_mol": 0.00}
{"conformer": "2", "shape": "C1-N2-C4-C5 -15°; C5-C6-C7-N8 -22°; C6-C7-N8-H19 -171°", "energy_above_the_lowest_kcal_per_mol": 6.24}

**CN(C)c1cc(P(C)C)[nH]n1**

{"conformer": "1", "shape": "C1-N2-C4-C5 28°; C5-C6-P7-C8 54°", "energy_above_the_lowest_kcal_per_mol": 0.00}
{"conformer": "2", "shape": "C1-N2-C4-C5 -163°; C5-C6-P7-C8 156°", "energy_above_the_lowest_kcal_per_mol": 1.17}

**COC(=O)c1cc(C(=O)O)n[nH]1**

{"conformer": "1", "shape": "C1-O2-C3-O4 0°; O2-C3-C5-C6 1°; C6-C7-C8-O9 0°; C7-C8-O10-H17 0°; hydrogen bond O10-H···N11 2.13 Å", "energy_above_the_lowest_kcal_per_mol": 0.00}
{"conformer": "2", "shape": "C1-O2-C3-O4 0°; O2-C3-C5-C6 0°; C6-C7-C8-O9 0°; C7-C8-O10-H17 180°", "energy_above_the_lowest_kcal_per_mol": 0.51}
{"conformer": "3", "shape": "C1-O2-C3-O4 0°; O2-C3-C5-C6 -180°; C6-C7-C8-O9 1°; C7-C8-O10-H17 0°; hydrogen bond O10-H···N11 2.12 Å", "energy_above_the_lowest_kcal_per_mol": 1.24}
{"conformer": "4", "shape": "C1-O2-C3-O4 0°; O2-C3-C5-C6 180°; C6-C7-C8-O9 0°; C7-C8-O10-H17 180°", "energy_above_the_lowest_kcal_per_mol": 1.62}